## Computed bonds broken and formed (isolated molecules, 298.15 K, bond dissociation enthalpies in kJ/mol, machine-learned potential, ±2 kJ/mol)

O=C(C=CCO)C1CO1 + hydrogen sulfide, S → OCS + C=CC(=O)C1CO1; broken C-C in O=C(C=CCO)C1CO1 416, S-H in hydrogen sulfide, S 380; formed C-S in OCS 305, C-H in C=CC(=O)C1CO1 469; ΔH 796 - 774 = 22 kJ/mol